**Conformers (computed, isolated molecules, atoms numbered as in the SMILES, hydrogens last, ±0.4 kJ/mol)**

FC(F)(F)O[C@H]1C[C@@H]2CCCCS[C@@H]2N1

{"conformer": "1", "shape": "F1-C2-O5-C6 53°; C2-O5-C6-C7 158°", "delta_e_kj_per_mol": 0.0}
{"conformer": "2", "shape": "F1-C2-O5-C6 64°; C2-O5-C6-C7 102°", "delta_e_kj_per_mol": 0.3}
{"conformer": "3", "shape": "F1-C2-O5-C6 63°; C2-O5-C6-C7 100°", "delta_e_kj_per_mol": 3.4}

FC(F)(F)O[C@H]1C[C@H]2CCOCN[C@H]2C[C@H]1C(F)(F)F

{"conformer": "1", "shape": "F1-C2-O5-C6 -178°; C2-O5-C6-C7 92°; C15-C16-C17-F18 171°", "delta_e_kj_per_mol": 0.0}
{"conformer": "2", "shape": "F1-C2-O5-C6 173°; C2-O5-C6-C7 136°; C15-C16-C17-F18 -47°", "delta_e_kj_per_mol": 8.7}
{"conformer": "3", "shape": "F1-C2-O5-C6 53°; C2-O5-C6-C7 135°; C15-C16-C17-F18 -48°", "delta_e_kj_per_mol": 11.5}
{"conformer": "4", "shape": "F1-C2-O5-C6 -59°; C2-O5-C6-C7 93°; C15-C16-C17-F18 -69°", "delta_e_kj_per_mol": 12.7}

FC(F)(F)O[C@H]1C[C@H]2CCOCN[C@H]2C[C@@H]1C(F)(F)F

{"conformer": "1", "shape": "F1-C2-O5-C6 -177°; C2-O5-C6-C7 104°; C15-C16-C17-F18 54°; O5 on C6 equatorial; C9 on C8 equatorial; N13 on C14 axial; C17 on C16 equatorial", "delta_e_kj_per_mol": 0.0}
{"conformer": "2", "shape": "F1-C2-O5-C6 -80°; C2-O5-C6-C7 70°; C15-C16-C17-F18 50°; O5 on C6 equatorial; C9 on C8 equatorial; N13 on C14 axial; C17 on C16 equatorial", "delta_e_kj_per_mol": 4.6}
{"conformer": "3", "shape": "F1-C2-O5-C6 -58°; C2-O5-C6-C7 145°; C15-C16-C17-F18 -66°", "delta_e_kj_per_mol": 8.1}
{"conformer": "4", "shape": "F1-C2-O5-C6 62°; C2-O5-C6-C7 99°; C15-C16-C17-F18 180°", "delta_e_kj_per_mol": 9.4}
{"conformer": "5", "shape": "F1-C2-O5-C6 -44°; C2-O5-C6-C7 -47°; C15-C16-C17-F18 169°; O5 on C6 equatorial; C9 on C8 equatorial; N13 on C14 axial; C17 on C16 equatorial", "delta_e_kj_per_mol": 9.7}

FC(F)(F)O[C@H]1C[C@H]2CN[C@@H](C(F)(F)F)[C@@H]2C[C@@H]1S

{"conformer": "1", "shape": "F1-C2-O5-C6 -57°; C2-O5-C6-C7 98°; N10-C11-C12-F13 61°; C17-C18-S19-H32 178°; O5 on C6 equatorial; C9 on C8 equatorial; C11 on C16 equatorial; S19 on C18 equatorial", "delta_e_kj_per_mol": 0.0}
{"conformer": "2", "shape": "F1-C2-O5-C6 44°; C2-O5-C6-C7 75°; N10-C11-C12-F13 179°; C17-C18-S19-H32 177°; O5 on C6 equatorial; C9 on C8 equatorial; C11 on C16 equatorial; S19 on C18 equatorial", "delta_e_kj_per_mol": 3.6}
{"conformer": "3", "shape": "F1-C2-O5-C6 64°; C2-O5-C6-C7 100°; N10-C11-C12-F13 60°; C17-C18-S19-H32 41°; O5 on C6 equatorial; C9 on C8 equatorial; C11 on C16 equatorial; S19 on C18 equatorial", "delta_e_kj_per_mol": 6.1}

FC(F)(F)O[C@H]1C[C@@H]2CNC[C@]2(Oc2cccnn2)CS1

{"conformer": "1", "shape": "F1-C2-O5-C6 175°; C2-O5-C6-C7 145°; C11-C12-O13-C14 65°; C12-O13-C14-C15 163°", "delta_e_kj_per_mol": 0.0}
{"conformer": "2", "shape": "F1-C2-O5-C6 -67°; C2-O5-C6-C7 146°; C11-C12-O13-C14 -72°; C12-O13-C14-C15 -168°", "delta_e_kj_per_mol": 2.3}
{"conformer": "3", "shape": "F1-C2-O5-C6 -65°; C2-O5-C6-C7 146°; C11-C12-O13-C14 -71°; C12-O13-C14-C15 -171°", "delta_e_kj_per_mol": 2.3}

FC(F)(F)O[C@H]1C[C@H]2NCO[C@H]2N1C#C[C@H]1CCCCCNC1

{"conformer": "1", "shape": "F1-C2-O5-C6 -57°; C2-O5-C6-C7 109°", "delta_e_kj_per_mol": 0.0}
{"conformer": "2", "shape": "F1-C2-O5-C6 -176°; C2-O5-C6-C7 108°", "delta_e_kj_per_mol": 0.2}
{"conformer": "3", "shape": "F1-C2-O5-C6 -44°; C2-O5-C6-C7 177°", "delta_e_kj_per_mol": 2.9}
{"conformer": "4", "shape": "F1-C2-O5-C6 -55°; C2-O5-C6-C7 103°", "delta_e_kj_per_mol": 8.4}
{"conformer": "5", "shape": "F1-C2-O5-C6 -57°; C2-O5-C6-C7 106°", "delta_e_kj_per_mol": 8.8}